Reaction enthalpies from bond strengths (computed, gas phase, 298.15 K, bond dissociation enthalpies in kJ/mol, ±2 kJ/mol):

N#CCC(=O)NCC=O + methane, C -> acetonitrile, CC#N + CC(=O)NCC=O
Broken: C-C in N#CCC(=O)NCC=O 482.7, C-H in methane, C 438.0
Formed: C-C in acetonitrile, CC#N 511.7, C-H in CC(=O)NCC=O 411.9
ΔH = 920.7 - 923.6 = -2.9 kJ/mol

CN(C=CP(C)C)CCO + water, O -> CN(C=CP(C)C)CO + methanol, CO
Broken: C-C in CN(C=CP(C)C)CCO 327.4, O-H in water, O 496.4
Formed: C-O in CN(C=CP(C)C)CO 375.7, C-H in methanol, CO 401.6
ΔH = 823.8 - 777.3 = 46.5 kJ/mol